Computed positions (Å), a relaxed molecule. Atoms in the order of the SMILES, hydrogens last

# C[S@@](=O)/N=C/C=C/Cl

atom  x (Å)   y (Å)   z (Å)
C1    -2.212  -1.323  -1.116
S2    -1.064  -0.126  -1.794
O3    -1.596  1.206   -1.452
N4    0.191   -0.571  -0.727
C5    0.624   0.387   0.005
C6    1.718   0.167   0.931
C7    2.150   1.168   1.702
Cl8   3.430   0.992   2.826
H9    -1.786  -2.317  -1.220
H10   -3.132  -1.232  -1.687
H11   -2.379  -1.071  -0.071
H12   0.173   1.380   -0.048
H13   2.162   -0.818  0.980
H14   1.722   2.160   1.671